**Calculated bonds broken and formed (isolated molecules, 298.15 K, bond dissociation enthalpies in kJ/mol, ±1.9 kJ/mol)**

CC#CC(F)Cl + CCl (chloromethane) → CF (fluoromethane) + CC#CC(Cl)Cl
Broken: F-C in CC#CC(F)Cl 408.7, C-Cl in CCl (chloromethane) 349.7
Formed: F-C in CF (fluoromethane) 461.5, C-Cl in CC#CC(Cl)Cl 275.4
ΔH = 758.4 - 736.9 = 21.5 kJ/mol